**Conformers, calculated (isolated molecules, atoms numbered as in the SMILES, hydrogens last, ±0.4 kJ/mol)**

C=CC[C@@H]1C=CCC[C@@H]1c1ccco1:

conformer  shape                                                     relative energy (kJ/mol)
1          C1-C2-C3-C4 -112°; C2-C3-C4-C5 -56°; C8-C9-C10-C11 -6°    0.00
2          C1-C2-C3-C4 -114°; C2-C3-C4-C5 -178°; C8-C9-C10-C11 -84°  0.48
3          C1-C2-C3-C4 126°; C2-C3-C4-C5 60°; C8-C9-C10-C11 -10°     0.92
4          C1-C2-C3-C4 110°; C2-C3-C4-C5 -178°; C8-C9-C10-C11 -75°   2.72
5          C1-C2-C3-C4 117°; C2-C3-C4-C5 -61°; C8-C9-C10-C11 146°    3.23

C=CC[C@@H]1C=CCC[C@H]1c1cccs1:

conformer  shape                                                     relative energy (kJ/mol)
1          C1-C2-C3-C4 122°; C2-C3-C4-C5 63°; C8-C9-C10-C11 -118°    0.00
2          C1-C2-C3-C4 117°; C2-C3-C4-C5 -66°; C8-C9-C10-C11 -116°   1.23
3          C1-C2-C3-C4 -114°; C2-C3-C4-C5 -66°; C8-C9-C10-C11 -114°  4.37
4          C1-C2-C3-C4 -112°; C2-C3-C4-C5 63°; C8-C9-C10-C11 -118°   4.67
5          C1-C2-C3-C4 -120°; C2-C3-C4-C5 -169°; C8-C9-C10-C11 103°  6.01

C=CC[C@@H]1CCC=C[C@@H]1C(C)C:

conformer  shape                                                     relative energy (kJ/mol)
1          C1-C2-C3-C4 122°; C2-C3-C4-C5 -58°; C8-C9-C10-C11 63°     0.00
2          C1-C2-C3-C4 -112°; C2-C3-C4-C5 -58°; C8-C9-C10-C11 -176°  2.14
3          C1-C2-C3-C4 120°; C2-C3-C4-C5 -66°; C8-C9-C10-C11 61°     5.21
4          C1-C2-C3-C4 113°; C2-C3-C4-C5 -172°; C8-C9-C10-C11 -64°   6.79
5          C1-C2-C3-C4 -129°; C2-C3-C4-C5 -148°; C8-C9-C10-C11 54°   9.32

C=CC[C@@H]1CCC=C[C@H]1C(C)C:

conformer  shape                                                     relative energy (kJ/mol)
1          C1-C2-C3-C4 114°; C2-C3-C4-C5 -71°; C8-C9-C10-C11 50°     0.00
2          C1-C2-C3-C4 -118°; C2-C3-C4-C5 -166°; C8-C9-C10-C11 -43°  0.01
3          C1-C2-C3-C4 119°; C2-C3-C4-C5 66°; C8-C9-C10-C11 59°      0.44
4          C1-C2-C3-C4 -112°; C2-C3-C4-C5 66°; C8-C9-C10-C11 60°     2.04
5          C1-C2-C3-C4 122°; C2-C3-C4-C5 -57°; C8-C9-C10-C11 -163°   2.30

C=CC[C@@H]1CCC=C[C@@H]1C=O:

conformer  shape                                                     relative energy (kJ/mol)
1          C1-C2-C3-C4 -118°; C2-C3-C4-C5 178°; C8-C9-C10-O11 -112°  0.00
2          C1-C2-C3-C4 119°; C2-C3-C4-C5 -67°; C8-C9-C10-O11 109°    1.18
3          C1-C2-C3-C4 110°; C2-C3-C4-C5 -179°; C8-C9-C10-O11 116°   1.52
4          C1-C2-C3-C4 108°; C2-C3-C4-C5 177°; C8-C9-C10-O11 -117°   4.41
5          C1-C2-C3-C4 -121°; C2-C3-C4-C5 -156°; C8-C9-C10-O11 3°    4.52

C=CC[C@@H]1CCC=C[C@H]1C=O:

conformer  shape                                                     relative energy (kJ/mol)
1          C1-C2-C3-C4 -119°; C2-C3-C4-C5 -170°; C8-C9-C10-O11 130°  0.00
2          C1-C2-C3-C4 119°; C2-C3-C4-C5 -68°; C8-C9-C10-O11 123°    1.31
3          C1-C2-C3-C4 122°; C2-C3-C4-C5 -59°; C8-C9-C10-O11 131°    1.37
4          C1-C2-C3-C4 109°; C2-C3-C4-C5 56°; C8-C9-C10-O11 -125°    3.21
5          C1-C2-C3-C4 9°; C2-C3-C4-C5 -166°; C8-C9-C10-O11 133°     4.41